Computed enthalpies of isomers (gas phase, 298.15 K)

C4H7FO2 (±0.17 kcal/mol):

isomer: relative enthalpy (kcal/mol)
O[C@@H]1CO[C@@H](F)C1: 1.4
O[C@@H]1CO[C@H](F)C1: 0.0

C10H9FN2O2 (±0.2 kcal/mol):

Nc1ccc([C@@H]2C(=O)NC(=O)[C@@H]2F)cc1: 1.5
Nc1ccc([C@@H]2C(=O)NC(=O)[C@H]2F)cc1: 0.0

C4H8BClO3 (±0.4 kcal/mol):

OB(O)[C@@H](O)/C=C/CCl: 15.1
OB(O)/C=C/[C@@H](O)CCl: 12.5
OB(O)C/C(O)=C/CCl: 5.1
O=C[C@@H](CCCl)B(O)O: 2.5
OB(O)/C=C(\O)CCCl: 0.0

C5H7N5O4S2 (±0.7 kcal/mol):

CS(=O)(=O)/C(=C/C=N/O)ONc1nnns1: 20.6
O=S(=O)(Nc1nnno1)[C@@]1(/C=N/O)C[C@@H]1S: 0.0